Conformers (computed, isolated molecules, atoms numbered as in the SMILES, hydrogens last, machine-learned potential, ±0.1 kcal/mol)

CO/C(=N\c1oc([C@H](C)C(F)F)nc1[N+](=O)[O-])c1cn[nH]n1

| conformer | shape | energy above the lowest (kcal/mol) |
| --- | --- | --- |
| 1 | C1-O2-C3-N4 -155°; C3-N4-C5-O6 -134°; O6-C7-C8-C9 -123°; C7-C8-C10-F11 -61°; N13-C14-N15-O16 10° | 0.00 |
| 2 | C1-O2-C3-N4 -154°; C3-N4-C5-O6 -134°; O6-C7-C8-C9 -112°; C7-C8-C10-F11 -62°; N13-C14-N15-O16 9° | 0.05 |
| 3 | C1-O2-C3-N4 -155°; C3-N4-C5-O6 -135°; O6-C7-C8-C9 -178°; C7-C8-C10-F11 -175°; N13-C14-N15-O16 -169° | 0.33 |
| 4 | C1-O2-C3-N4 -154°; C3-N4-C5-O6 -134°; O6-C7-C8-C9 67°; C7-C8-C10-F11 -176°; N13-C14-N15-O16 -170° | 0.59 |
| 5 | C1-O2-C3-N4 -155°; C3-N4-C5-O6 -134°; O6-C7-C8-C9 -158°; C7-C8-C10-F11 -58°; N13-C14-N15-O16 9° | 1.23 |

CC(=O)CC[C@H](OC(C)=O)C(C)(C)C

| conformer | shape | energy above the lowest (kcal/mol) |
| --- | --- | --- |
| 1 | C1-C2-C4-C5 160°; C2-C4-C5-C6 -66°; C4-C5-C6-O7 -68°; C5-C6-O7-C8 102°; C6-O7-C8-C9 175° | 0.00 |
| 2 | C1-C2-C4-C5 -162°; C2-C4-C5-C6 82°; C4-C5-C6-O7 -78°; C5-C6-O7-C8 93°; C6-O7-C8-C9 -177° | 0.73 |
| 3 | C1-C2-C4-C5 48°; C2-C4-C5-C6 74°; C4-C5-C6-O7 -53°; C5-C6-O7-C8 124°; C6-O7-C8-C9 -178° | 1.49 |
| 4 | C1-C2-C4-C5 179°; C2-C4-C5-C6 -176°; C4-C5-C6-O7 -64°; C5-C6-O7-C8 109°; C6-O7-C8-C9 177° | 1.70 |
| 5 | C1-C2-C4-C5 -90°; C2-C4-C5-C6 -180°; C4-C5-C6-O7 -64°; C5-C6-O7-C8 120°; C6-O7-C8-C9 -180° | 3.41 |

CC(=O)C[C@H](Cl)CCc1ccco1

| conformer | shape | energy above the lowest (kcal/mol) |
| --- | --- | --- |
| 1 | C1-C2-C4-C5 -172°; C2-C4-C5-Cl6 -168°; C4-C5-C7-C8 68°; C5-C7-C8-C9 -65°; C7-C8-C9-C10 127° | 0.00 |
| 2 | C1-C2-C4-C5 -171°; C2-C4-C5-Cl6 -167°; C4-C5-C7-C8 -177°; C5-C7-C8-C9 59°; C7-C8-C9-C10 -108° | 0.24 |
| 3 | C1-C2-C4-C5 -44°; C2-C4-C5-Cl6 -59°; C4-C5-C7-C8 -177°; C5-C7-C8-C9 56°; C7-C8-C9-C10 -116° | 0.66 |
| 4 | C1-C2-C4-C5 156°; C2-C4-C5-Cl6 -73°; C4-C5-C7-C8 69°; C5-C7-C8-C9 -60°; C7-C8-C9-C10 123° | 0.79 |
| 5 | C1-C2-C4-C5 -170°; C2-C4-C5-Cl6 -166°; C4-C5-C7-C8 -174°; C5-C7-C8-C9 -180°; C7-C8-C9-C10 -112° | 0.84 |